**Calculated bond dissociation enthalpy by substituent (gas phase, 298.15 K, ±1.9 kJ/mol)**

{"substituent": "chloro", "molecule": "ClC1CCCC1 (chlorocyclopentane)", "product": "ClC1C[CH]CC1 + [H]", "bond_dissociation_enthalpy_kj_per_mol": 405}
{"substituent": "sulfooxy", "molecule": "O=S(=O)(O)OC1CCCC1", "product": "O=S(=O)(O)OC1C[CH]CC1 + [H]", "bond_dissociation_enthalpy_kj_per_mol": 405}
{"substituent": "methylsulfonyloxy", "molecule": "CS(=O)(=O)OC1CCCC1", "product": "CS(=O)(=O)OC1C[CH]CC1 + [H]", "bond_dissociation_enthalpy_kj_per_mol": 405}
{"substituent": "hydroxy", "molecule": "OC1CCCC1 (hydroxycyclopentane)", "product": "OC1C[CH]CC1 + [H]", "bond_dissociation_enthalpy_kj_per_mol": 404}
{"substituent": "hydroxymethyl", "molecule": "OCC1CCCC1 (hydroxymethylcyclopentane)", "product": "OCC1C[CH]CC1 + [H]", "bond_dissociation_enthalpy_kj_per_mol": 402}
{"substituent": "ethyl", "molecule": "CCC1CCCC1 (ethylcyclopentane)", "product": "CCC1C[CH]CC1 + [H]", "bond_dissociation_enthalpy_kj_per_mol": 402}
{"substituent": "mercapto", "molecule": "SC1CCCC1 (mercaptocyclopentane)", "product": "SC1C[CH]CC1 + [H]", "bond_dissociation_enthalpy_kj_per_mol": 403}
{"substituent": "vinyl", "molecule": "C=CC1CCCC1 (vinylcyclopentane)", "product": "C=CC1C[CH]CC1 + [H]", "bond_dissociation_enthalpy_kj_per_mol": 402}
{"substituent": "cyclopropyl", "molecule": "C1CCC(C2CC2)C1 (cyclopropylcyclopentane)", "product": "[CH]1CCC(C2CC2)C1 + [H]", "bond_dissociation_enthalpy_kj_per_mol": 402}
{"substituent": "bromo", "molecule": "BrC1CCCC1 (bromocyclopentane)", "product": "BrC1C[CH]CC1 + [H]", "bond_dissociation_enthalpy_kj_per_mol": 405}
{"substituent": "peroxycarboxy", "molecule": "O=C(OO)C1CCCC1", "product": "O=C(OO)C1C[CH]CC1 + [H]", "bond_dissociation_enthalpy_kj_per_mol": 404}
{"substituent": "acetamido", "molecule": "CC(=O)NC1CCCC1 (acetamidocyclopentane)", "product": "CC(=O)NC1C[CH]CC1 + [H]", "bond_dissociation_enthalpy_kj_per_mol": 402}
{"substituent": "tert-butyl", "molecule": "CC(C)(C)C1CCCC1 (tert-butylcyclopentane)", "product": "CC(C)(C)C1C[CH]CC1 + [H]", "bond_dissociation_enthalpy_kj_per_mol": 402}
{"substituent": "acetyl", "molecule": "CC(=O)C1CCCC1 (acetylcyclopentane)", "product": "CC(=O)C1C[CH]CC1 + [H]", "bond_dissociation_enthalpy_kj_per_mol": 406}
{"substituent": "nitrooxy", "molecule": "O=[N+]([O-])OC1CCCC1", "product": "O=[N+]([O-])OC1C[CH]CC1 + [H]", "bond_dissociation_enthalpy_kj_per_mol": 404}
{"substituent": "dimethoxyphosphoryl", "molecule": "COP(=O)(OC)C1CCCC1", "product": "COP(=O)(OC)C1C[CH]CC1 + [H]", "bond_dissociation_enthalpy_kj_per_mol": 405}
{"substituent": "methylperoxy", "molecule": "COOC1CCCC1", "product": "COOC1C[CH]CC1 + [H]", "bond_dissociation_enthalpy_kj_per_mol": 404}
{"substituent": "diazomethyl", "molecule": "[N-]=[N+]=CC1CCCC1", "product": "[N-]=[N+]=CC1C[CH]CC1 + [H]", "bond_dissociation_enthalpy_kj_per_mol": 404}
{"substituent": "phenyl", "molecule": "c1ccc(C2CCCC2)cc1 (phenylcyclopentane)", "product": "[CH]1CCC(c2ccccc2)C1 + [H]", "bond_dissociation_enthalpy_kj_per_mol": 402}
{"substituent": "trifluoromethyl", "molecule": "FC(F)(F)C1CCCC1 (trifluoromethylcyclopentane)", "product": "FC(F)(F)C1C[CH]CC1 + [H]", "bond_dissociation_enthalpy_kj_per_mol": 403}
{"substituent": "benzyl", "molecule": "c1ccc(CC2CCCC2)cc1 (benzylcyclopentane)", "product": "[CH]1CCC(Cc2ccccc2)C1 + [H]", "bond_dissociation_enthalpy_kj_per_mol": 402}
{"substituent": "dimethylphosphoryl", "molecule": "CP(C)(=O)C1CCCC1", "product": "CP(C)(=O)C1C[CH]CC1 + [H]", "bond_dissociation_enthalpy_kj_per_mol": 410}
{"substituent": "carboxy", "molecule": "O=C(O)C1CCCC1 (carboxycyclopentane)", "product": "O=C(O)C1C[CH]CC1 + [H]", "bond_dissociation_enthalpy_kj_per_mol": 405}
{"substituent": "cyano", "molecule": "N#CC1CCCC1 (cyanocyclopentane)", "product": "N#CC1C[CH]CC1 + [H]", "bond_dissociation_enthalpy_kj_per_mol": 404}
{"substituent": "methoxy", "molecule": "COC1CCCC1 (methoxycyclopentane)", "product": "COC1C[CH]CC1 + [H]", "bond_dissociation_enthalpy_kj_per_mol": 402}
{"substituent": "nitro", "molecule": "O=[N+]([O-])C1CCCC1 (nitrocyclopentane)", "product": "O=[N+]([O-])C1C[CH]CC1 + [H]", "bond_dissociation_enthalpy_kj_per_mol": 408}
{"substituent": "H", "molecule": "C1CCCC1 (cyclopentane)", "product": "[CH]1CCCC1 + [H]", "bond_dissociation_enthalpy_kj_per_mol": 402}
{"substituent": "formyl", "molecule": "O=CC1CCCC1 (formylcyclopentane)", "product": "O=CC1C[CH]CC1 + [H]", "bond_dissociation_enthalpy_kj_per_mol": 405}
{"substituent": "hydroperoxy", "molecule": "OOC1CCCC1", "product": "OOC1C[CH]CC1 + [H]", "bond_dissociation_enthalpy_kj_per_mol": 405}
{"substituent": "acetoxy", "molecule": "CC(=O)OC1CCCC1 (acetoxycyclopentane)", "product": "CC(=O)OC1C[CH]CC1 + [H]", "bond_dissociation_enthalpy_kj_per_mol": 404}
{"substituent": "azidocarbonyl", "molecule": "[N-]=[N+]=NC(=O)C1CCCC1", "product": "[N-]=[N+]=NC(=O)C1C[CH]CC1 + [H]", "bond_dissociation_enthalpy_kj_per_mol": 405}
{"substituent": "dimethoxyphosphoryloxy", "molecule": "COP(=O)(OC)OC1CCCC1", "product": "COP(=O)(OC)OC1C[CH]CC1 + [H]", "bond_dissociation_enthalpy_kj_per_mol": 405}
{"substituent": "dimethylamino", "molecule": "CN(C)C1CCCC1 (dimethylaminocyclopentane)", "product": "CN(C)C1C[CH]CC1 + [H]", "bond_dissociation_enthalpy_kj_per_mol": 401}
{"substituent": "nitrosooxy", "molecule": "O=NOC1CCCC1", "product": "O=NOC1C[CH]CC1 + [H]", "bond_dissociation_enthalpy_kj_per_mol": 404}
{"substituent": "ethynyl", "molecule": "C#CC1CCCC1 (ethynylcyclopentane)", "product": "C#CC1C[CH]CC1 + [H]", "bond_dissociation_enthalpy_kj_per_mol": 402}
{"substituent": "nitroamino", "molecule": "O=[N+]([O-])NC1CCCC1", "product": "O=[N+]([O-])NC1C[CH]CC1 + [H]", "bond_dissociation_enthalpy_kj_per_mol": 402}
{"substituent": "methyl", "molecule": "CC1CCCC1 (methylcyclopentane)", "product": "CC1C[CH]CC1 + [H]", "bond_dissociation_enthalpy_kj_per_mol": 402}
{"substituent": "methylthio", "molecule": "CSC1CCCC1 (methylthiocyclopentane)", "product": "CSC1C[CH]CC1 + [H]", "bond_dissociation_enthalpy_kj_per_mol": 403}
{"substituent": "amino", "molecule": "NC1CCCC1 (aminocyclopentane)", "product": "NC1C[CH]CC1 + [H]", "bond_dissociation_enthalpy_kj_per_mol": 404}
{"substituent": "methoxycarbonyl", "molecule": "COC(=O)C1CCCC1 (methoxycarbonylcyclopentane)", "product": "COC(=O)C1C[CH]CC1 + [H]", "bond_dissociation_enthalpy_kj_per_mol": 404}

{"substituent": "chloro", "molecule": "C=Cc1cccc(CCl)c1", "product": "C=Cc1cccc([CH]Cl)c1 + [H]", "bond_dissociation_enthalpy_kj_per_mol": 361}
{"substituent": "methoxymethyl", "molecule": "C=Cc1cccc(CCOC)c1", "product": "C=Cc1cccc([CH]COC)c1 + [H]", "bond_dissociation_enthalpy_kj_per_mol": 373}
{"substituent": "carbamoyl", "molecule": "C=Cc1cccc(CC(N)=O)c1", "product": "C=Cc1cccc([CH]C(N)=O)c1 + [H]", "bond_dissociation_enthalpy_kj_per_mol": 372}
{"substituent": "2-hydroxyethyl", "molecule": "C=Cc1cccc(CCCO)c1", "product": "C=Cc1cccc([CH]CCO)c1 + [H]", "bond_dissociation_enthalpy_kj_per_mol": 371}
{"substituent": "chloromethyl", "molecule": "C=Cc1cccc(CCCl)c1", "product": "C=Cc1cccc([CH]CCl)c1 + [H]", "bond_dissociation_enthalpy_kj_per_mol": 370}
{"substituent": "amino", "molecule": "C=Cc1cccc(CN)c1", "product": "C=Cc1cccc([CH]N)c1 + [H]", "bond_dissociation_enthalpy_kj_per_mol": 335}
{"substituent": "hydroxymethyl", "molecule": "C=Cc1cccc(CCO)c1", "product": "C=Cc1cccc([CH]CO)c1 + [H]", "bond_dissociation_enthalpy_kj_per_mol": 377}
{"substituent": "cyanomethyl", "molecule": "C=Cc1cccc(CCC#N)c1", "product": "C=Cc1cccc([CH]CC#N)c1 + [H]", "bond_dissociation_enthalpy_kj_per_mol": 376}
{"substituent": "vinyl", "molecule": "C=CCc1cccc(C=C)c1", "product": "C=C[CH]c1cccc(C=C)c1 + [H]", "bond_dissociation_enthalpy_kj_per_mol": 342}
{"substituent": "benzyl", "molecule": "C=Cc1cccc(CCc2ccccc2)c1", "product": "C=Cc1cccc([CH]Cc2ccccc2)c1 + [H]", "bond_dissociation_enthalpy_kj_per_mol": 375}
{"substituent": "propargyl", "molecule": "C#CCCc1cccc(C=C)c1", "product": "C#CC[CH]c1cccc(C=C)c1 + [H]", "bond_dissociation_enthalpy_kj_per_mol": 375}
{"substituent": "H", "molecule": "C=Cc1cccc(C)c1", "product": "[CH2]c1cccc(C=C)c1 + [H]", "bond_dissociation_enthalpy_kj_per_mol": 374}
{"substituent": "cyclobutyl", "molecule": "C=Cc1cccc(CC2CCC2)c1", "product": "C=Cc1cccc([CH]C2CCC2)c1 + [H]", "bond_dissociation_enthalpy_kj_per_mol": 369}
{"substituent": "ethyl", "molecule": "C=Cc1cccc(CCC)c1", "product": "C=Cc1cccc([CH]CC)c1 + [H]", "bond_dissociation_enthalpy_kj_per_mol": 369}
{"substituent": "methylthio", "molecule": "C=Cc1cccc(CSC)c1", "product": "C=Cc1cccc([CH]SC)c1 + [H]", "bond_dissociation_enthalpy_kj_per_mol": 351}